Reaction energies (computed, isolated molecules, 298.15 K, from a machine-learned potential, ±1 kcal/mol)

{"reaction": "CSc1ccc2cccc(N(C)C)c2c1 + O[N+](=O)[O-] (nitric acid) ⇌ CSc1ccc2c([N+](=O)[O-])ccc(N(C)C)c2c1 + O (water)", "type": "nitration of the aromatic ring with nitric acid", "delta_h_kcal_per_mol": -28.0, "delta_g_kcal_per_mol": -26.6}